Computed positions (Å), a relaxed molecule. Atoms in the order of the SMILES, hydrogens last

atom x y z
O1 -0.47 1.85 1.02
C2 -0.01 0.75 1.21
O3 0.23 0.23 2.41
C4 0.40 -0.17 0.07
C5 1.79 0.21 -0.42
F6 2.69 0.19 0.63
N7 -0.50 -0.02 -1.06
C8 -1.61 -0.88 -1.05
F9 -2.31 -0.84 0.11
F10 -1.23 -2.14 -1.21
F11 -2.44 -0.54 -2.02
H12 -0.02 0.89 3.06
H13 0.41 -1.20 0.41
H14 2.11 -0.49 -1.18
H15 1.78 1.22 -0.84
H16 -0.81 0.94 -1.14

SMILES: O=C(O)[C@H](CF)NC(F)(F)F